Calculated positions (Å), a molecule relaxed and distorted. Atoms in the order of the SMILES, hydrogens last

N#CC/C=C\[C@H]1C[C@H]1c1ccco1

Relaxed:
N1: at (-2.893, -1.116, 2.210)
C2: at (-2.264, -0.173, 1.983)
C3: at (-1.449, 1.013, 1.709)
C4: at (0.011, 0.752, 1.960)
C5: at (0.984, 1.054, 1.099)
C6: at (0.781, 1.692, -0.229)
C7: at (1.741, 1.400, -1.342)
C8: at (0.350, 0.847, -1.422)
C9: at (0.136, -0.590, -1.229)
C10: at (0.891, -1.699, -1.434)
C11: at (0.107, -2.812, -0.985)
C12: at (-1.062, -2.295, -0.541)
O13: at (-1.067, -0.941, -0.685)
H14: at (-1.616, 1.305, 0.673)
H15: at (-1.811, 1.819, 2.349)
H16: at (0.261, 0.295, 2.909)
H17: at (2.004, 0.820, 1.384)
H18: at (0.363, 2.691, -0.212)
H19: at (2.533, 0.698, -1.121)
H20: at (2.009, 2.196, -2.019)
H21: at (-0.327, 1.331, -2.113)
H22: at (1.880, -1.719, -1.856)
H23: at (0.382, -3.852, -0.989)
H24: at (-1.944, -2.717, -0.098)

4.501 eV higher:
N1: at (-2.910, -1.033, 2.125)
C2: at (-2.149, -0.234, 1.984)
C3: at (-1.515, 1.090, 1.714)
C4: at (-0.005, 0.704, 1.895)
C5: at (1.035, 0.997, 1.167)
C6: at (0.926, 1.740, -0.269)
C7: at (1.686, 1.439, -1.205)
C8: at (0.368, 0.802, -1.405)
C9: at (0.136, -0.575, -1.235)
C10: at (0.850, -1.652, -1.480)
C11: at (0.018, -2.768, -1.007)
C12: at (-1.186, -2.272, -0.410)
O13: at (-1.092, -0.955, -0.605)
H14: at (-1.701, 1.373, 0.710)
H15: at (-1.816, 1.833, 2.363)
H16: at (0.185, 0.302, 2.934)
H17: at (1.995, 0.789, 1.446)
H18: at (0.301, 2.653, -0.112)
H19: at (2.526, 0.710, -1.248)
H20: at (2.029, 2.153, -2.100)
H21: at (-0.368, 1.348, -2.031)
H22: at (1.920, -1.813, -1.761)
H23: at (0.400, -3.739, -0.956)
H24: at (-1.897, -2.731, -0.107)